**Bonds broken and formed, computed (gas phase, 298.15 K, bond dissociation enthalpies in kJ/mol, ±3 kJ/mol)**

COC(CC(=O)O)(Cc1ccncc1)OC + OO → OCc1ccncc1 + COC(O)(CC(=O)O)OC: ΔH -245 kJ/mol
  broken: C-C in COC(CC(=O)O)(Cc1ccncc1)OC 323, O-O in OO 210
  formed: C-O in OCc1ccncc1 343, C-O in COC(O)(CC(=O)O)OC 435

COC(CC(=O)O)(OC)C(C)C + ClCl → COC(CC(=O)O)(OC)C(C)CCl + Cl: ΔH -108 kJ/mol
  broken: C-H in COC(CC(=O)O)(OC)C(C)C 424, Cl-Cl in ClCl 242
  formed: C-Cl in COC(CC(=O)O)(OC)C(C)CCl 343, H-Cl in Cl 431